## Bond strengths, computed (isolated molecules, 298.15 K, machine-learned potential, ±1.8 kJ/mol)

### NC1CC(=O)N1

bond,radicals formed,bond dissociation enthalpy (kJ/mol)
C-N,[NH2] + O=C1C[CH]N1,374.7
N-H,[NH]C1CC(=O)N1 + [H],427.1
C-H,N[C]1CC(=O)N1 + [H],402.7
C-H,NC1[CH]C(=O)N1 + [H],422.6
N-H,NC1CC(=O)[N]1 + [H],456.6

### C=CC(Cl)OC=N

bond,radicals formed,bond dissociation enthalpy (kJ/mol)
C-C,[CH]=C + N=CO[CH]Cl,417.4
C-Cl,C=C[CH]OC=N + [Cl],284.3
C-O,C=C[CH]Cl + N=C[O],274.1
C-O,C=CC([O])Cl + [CH]=N,405.0
C-H,[CH]=CC(Cl)OC=N + [H],470.1
C-H,C=[C]C(Cl)OC=N + [H],460.0
C-H,C=C[C](Cl)OC=N + [H],364.3
C-H,C=CC(Cl)O[C]=N + [H],426.6
N-H,C=CC(Cl)OC=[N] + [H],416.5

### C=CC1=CC1

bond,radicals formed,bond dissociation enthalpy (kJ/mol)
C-C,[CH]=C + [C]1=CC1,485.3
C-H,[CH]=CC1=CC1 + [H],472.3
C-H,C=[C]C1=CC1 + [H],415.4
C-H,C=CC1=[C]C1 + [H],455.8
C-H,C=CC1=C[CH]1 + [H],409.6